**Deprotonation enthalpies, calculated (isolated molecules, 298.15 K, from a machine-learned potential, ±0.6 kcal/mol)**

CC(=O)Nc1cccc(C(=O)OCS(C)(=O)=O)c1:

ion formed,atom,deprotonation enthalpy (kcal/mol)
CC(=O)[N-]c1cccc(C(=O)OCS(C)(=O)=O)c1,N,336.2
[CH2-]C(=O)Nc1cccc(C(=O)OCS(C)(=O)=O)c1,C,356.0
[CH2-]S(=O)(=O)COC(=O)c1cccc(NC(C)=O)c1,C,358.0
CC(=O)Nc1cccc(C(=O)O[CH-]S(C)(=O)=O)c1,C,358.3

CC(=O)Nc1cccc(C(=O)OCS)c1:

ion formed,atom,deprotonation enthalpy (kcal/mol)
CC(=O)Nc1cccc(C(=O)OC[S-])c1,S,341.1
CC(=O)[N-]c1cccc(C(=O)OCS)c1,N,342.4
[CH2-]C(=O)Nc1cccc(C(=O)OCS)c1,C,362.4

CC(=O)Nc1cccc(C(=O)OC[N+](=O)[O-])c1:

ion formed,atom,deprotonation enthalpy (kcal/mol)
CC(=O)[N-]c1cccc(C(=O)OC[N+](=O)[O-])c1,N,339.2
CC(=O)Nc1cccc(C(=O)O[CH-][N+](=O)[O-])c1,C,347.5
[CH2-]C(=O)Nc1cccc(C(=O)OC[N+](=O)[O-])c1,C,359.9

CC(=O)OCOC(=O)c1cccc(Br)c1:

ion formed,atom,deprotonation enthalpy (kcal/mol)
[CH2-]C(=O)OCOC(=O)c1cccc(Br)c1,C,359.4

CC(=O)OCOC(=O)c1cccc(C#N)c1:

ion formed,atom,deprotonation enthalpy (kcal/mol)
[CH2-]C(=O)OCOC(=O)c1cccc(C#N)c1,C,356.7

CC(=O)OCOC(=O)c1cccc(C(C)=O)c1:

ion formed,atom,deprotonation enthalpy (kcal/mol)
[CH2-]C(=O)OCOC(=O)c1cccc(C(C)=O)c1,C,356.1
[CH2-]C(=O)c1cccc(C(=O)OCOC(C)=O)c1,C,357.9

CC(=O)OCOC(=O)c1cccc(C(C)C)c1:

ion formed,atom,deprotonation enthalpy (kcal/mol)
[CH2-]C(=O)OCOC(=O)c1cccc(C(C)C)c1,C,361.0

CC(=O)OCOC(=O)c1cccc(C(F)(F)F)c1:

ion formed,atom,deprotonation enthalpy (kcal/mol)
[CH2-]C(=O)OCOC(=O)c1cccc(C(F)(F)F)c1,C,358.3

CC(=O)OCOC(=O)c1cccc(C(N)=O)c1:

ion formed,atom,deprotonation enthalpy (kcal/mol)
CC(=O)OCOC(=O)c1cccc(C([NH-])=O)c1,N,350.1
[CH2-]C(=O)OCOC(=O)c1cccc(C(N)=O)c1,C,350.8

CC(=O)OCOC(=O)c1cccc(C2CC2)c1:

ion formed,atom,deprotonation enthalpy (kcal/mol)
[CH2-]C(=O)OCOC(=O)c1cccc(C2CC2)c1,C,361.6

CC(=O)OCOC(=O)c1cccc(C=O)c1:

ion formed,atom,deprotonation enthalpy (kcal/mol)
[CH2-]C(=O)OCOC(=O)c1cccc(C=O)c1,C,358.2

CC(=O)OCOC(=O)c1cccc(CN)c1:

ion formed,atom,deprotonation enthalpy (kcal/mol)
[CH2-]C(=O)OCOC(=O)c1cccc(CN)c1,C,361.6
CC(=O)OCOC(=O)c1cccc(C[NH-])c1,N,385.1